**Conformers (calculated, isolated molecules, atoms numbered as in the SMILES, hydrogens last, from a machine-learned potential, ±0.4 kJ/mol)**

COC[C@@H](C)C(C)(C)C

conformer  shape                                                 ΔE (kJ/mol)
1          C1-O2-C3-C4 -178°; O2-C3-C4-C5 68°; C3-C4-C6-C7 70°   0.00
2          C1-O2-C3-C4 178°; O2-C3-C4-C5 -66°; C3-C4-C6-C7 159°  0.69
3          C1-O2-C3-C4 -74°; O2-C3-C4-C5 179°; C3-C4-C6-C7 76°   6.45
4          C1-O2-C3-C4 -70°; O2-C3-C4-C5 109°; C3-C4-C6-C7 62°   14.20

OCC[C@@H]1C[C@@H]2CCCCC[C@@H]2[C@H](Br)C1

conformer  shape                                                                                                                                       ΔE (kJ/mol)
1          H16-O1-C2-C3 -64°; O1-C2-C3-C4 -56°; C2-C3-C4-C5 -62°; C3 on C4 equatorial; C7 on C6 equatorial; C11 on C12 axial; Br14 on C13 equatorial   0.00
2          H16-O1-C2-C3 -60°; O1-C2-C3-C4 178°; C2-C3-C4-C5 -174°; C3 on C4 equatorial; C7 on C6 equatorial; C11 on C12 axial; Br14 on C13 equatorial  2.69
3          H16-O1-C2-C3 175°; O1-C2-C3-C4 77°; C2-C3-C4-C5 -65°; C3 on C4 equatorial; C7 on C6 equatorial; C11 on C12 axial; Br14 on C13 equatorial    4.06
4          H16-O1-C2-C3 174°; O1-C2-C3-C4 62°; C2-C3-C4-C5 47°; C3 on C4 equatorial; C7 on C6 equatorial; C11 on C12 axial; Br14 on C13 equatorial     5.80
5          H16-O1-C2-C3 61°; O1-C2-C3-C4 179°; C2-C3-C4-C5 64°; C3 on C4 equatorial; C7 on C6 equatorial; C11 on C12 axial; Br14 on C13 equatorial     6.86